Bond strengths, calculated (gas phase, 298.15 K, machine-learned potential, ±2 kJ/mol)

C#Cc1cccc(C(C)C)n1

bond: radicals formed; bond dissociation enthalpy (kJ/mol)
- C-C: C#Cc1cccc([CH]C)n1 + [CH3] (methyl radical); 323
- C-H: C#Cc1cccc([C](C)C)n1 + [H] (hydrogen atom); 362
- C-C: C#Cc1ccc[c]n1 + C[CH]C (isopropyl radical); 411
- C-H: C#Cc1cccc(C([CH2])C)n1 + [H] (hydrogen atom); 428
- C-H: C#Cc1c[c]cc(C(C)C)n1 + [H] (hydrogen atom); 469
- C-H: C#Cc1cc[c]c(C(C)C)n1 + [H] (hydrogen atom); 473
- C-H: C#Cc1[c]ccc(C(C)C)n1 + [H] (hydrogen atom); 478
- C-H: [C]#Cc1cccc(C(C)C)n1 + [H] (hydrogen atom); 553
- C-C: [C]#C + CC(C)c1ccc[c]n1; 556

C=CC(=C)OC(F)(F)F

- C-O: C=CC(=C)[O] + F[C](F)F; 335
- C-O: C=[C]C=C + [O]C(F)(F)F; 419
- C-H: C=[C]C(=C)OC(F)(F)F + [H] (hydrogen atom); 441
- C-H: [CH]=CC(=C)OC(F)(F)F + [H] (hydrogen atom); 472
- C-H: [CH]=C(C=C)OC(F)(F)F + [H] (hydrogen atom); 480
- C-C: [CH]=C (vinyl radical) + C=[C]OC(F)(F)F; 488
- C-F: C=CC(=C)O[C](F)F + [F] (fluorine atom); 531

CCc1ccc(OC(C)=O)cc1Cl

- C-O: CCc1ccc([O])cc1Cl + C[C]=O (acetyl radical); 316
- C-C: [CH3] (methyl radical) + [CH2]c1ccc(OC(C)=O)cc1Cl; 326
- C-H: C[CH]c1ccc(OC(C)=O)cc1Cl + [H] (hydrogen atom); 368
- C-C: CCc1ccc(O[C]=O)cc1Cl + [CH3] (methyl radical); 391
- C-Cl: CCc1[c]cc(OC(C)=O)cc1 + [Cl] (chlorine atom); 406
- C-H: [CH2]C(=O)Oc1ccc(CC)c(Cl)c1 + [H] (hydrogen atom); 412
- C-O: CCc1cc[c]cc1Cl + CC([O])=O; 417
- C-H: [CH2]Cc1ccc(OC(C)=O)cc1Cl + [H] (hydrogen atom); 427
- C-C: [CH2]C (ethyl radical) + CC(=O)Oc1cc[c]c(Cl)c1; 440
- C-H: CCc1[c]cc(OC(C)=O)cc1Cl + [H] (hydrogen atom); 472
- C-H: CCc1c[c]c(OC(C)=O)cc1Cl + [H] (hydrogen atom); 477
- C-H: CCc1ccc(OC(C)=O)[c]c1Cl + [H] (hydrogen atom); 486

Nc1cccc2ccc(C=O)cc12

- N-H: [NH]c1cccc2ccc(C=O)cc12 + [H] (hydrogen atom); 365
- C-H: Nc1cccc2ccc([C]=O)cc12 + [H] (hydrogen atom); 380
- C-C: Nc1cccc2cc[c]cc12 + [CH]=O (formyl radical); 419
- C-N: [NH2] (amino radical) + O=Cc1ccc2ccc[c]c2c1; 437
- C-H: Nc1cccc2ccc(C=O)[c]c12 + [H] (hydrogen atom); 468
- C-H: Nc1c[c]cc2ccc(C=O)cc12 + [H] (hydrogen atom); 471
- C-H: Nc1cccc2[c]cc(C=O)cc12 + [H] (hydrogen atom); 473
- C-H: Nc1[c]ccc2ccc(C=O)cc12 + [H] (hydrogen atom); 475
- C-H: Nc1cccc2c[c]c(C=O)cc12 + [H] (hydrogen atom); 477
- C-H: Nc1cc[c]c2ccc(C=O)cc12 + [H] (hydrogen atom); 478

O=C=C(CC1CO1)OC(F)(F)F

- C-O: [O]C(=C=O)CC1CO1 + F[C](F)F; 278
- C-H: O=C=C([CH]C1CO1)OC(F)(F)F + [H] (hydrogen atom); 344
- C-C: [CH2]C(=C=O)OC(F)(F)F + [CH]1CO1; 354
- C-C: O=C=[C]OC(F)(F)F + [CH2]C1CO1; 366
- C-O: O=C=[C]CC1CO1 + [O]C(F)(F)F; 374
- C-H: O=C=C(C[C]1CO1)OC(F)(F)F + [H] (hydrogen atom); 430
- C-H: O=C=C(CC1[CH]O1)OC(F)(F)F + [H] (hydrogen atom); 436
- C-F: O=C=C(CC1CO1)O[C](F)F + [F] (fluorine atom); 544

O=C1CC(Br)CCN1F

- C-Br: O=C1C[CH]CCN1F + [Br] (bromine atom); 293
- F-N: O=C1CC(Br)CC[N]1 + [F] (fluorine atom); 300
- C-H: O=C1[CH]C(Br)CCN1F + [H] (hydrogen atom); 391
- C-H: O=C1CC(Br)C[CH]N1F + [H] (hydrogen atom); 398
- C-H: O=C1C[C](Br)CCN1F + [H] (hydrogen atom); 409
- C-H: O=C1CC(Br)[CH]CN1F + [H] (hydrogen atom); 411